Conformers of CCn1ncc(N(C)CO[C@H]2CCCC[C@H]2C#Cn2cnnc2)n1, computed (gas phase, atoms numbered as in the SMILES, hydrogens last, ±0.004 eV)

conformer: shape, relative energy (eV)
- 1: C1-C2-N3-N4 -113°; C5-C6-N7-C8 176°; C6-N7-C9-O10 -84°; N7-C9-O10-C11 88°; C9-O10-C11-C12 89°; O10 on C11 axial; C17 on C16 equatorial, 0.000
- 2: C1-C2-N3-N4 94°; C5-C6-N7-C8 12°; C6-N7-C9-O10 -88°; N7-C9-O10-C11 80°; C9-O10-C11-C12 141°; O10 on C11 equatorial; C17 on C16 axial, 0.075
- 3: C1-C2-N3-N4 96°; C5-C6-N7-C8 -6°; C6-N7-C9-O10 -133°; N7-C9-O10-C11 85°; C9-O10-C11-C12 170°; O10 on C11 equatorial; C17 on C16 axial, 0.124
- 4: C1-C2-N3-N4 -52°; C5-C6-N7-C8 164°; C6-N7-C9-O10 -64°; N7-C9-O10-C11 -86°; C9-O10-C11-C12 57°; O10 on C11 equatorial; C17 on C16 axial, 0.145
- 5: C1-C2-N3-N4 -94°; C5-C6-N7-C8 165°; C6-N7-C9-O10 -69°; N7-C9-O10-C11 -52°; C9-O10-C11-C12 -180°; O10 on C11 equatorial; C17 on C16 axial, 0.153